Vibrations, calculated (isolated molecules, harmonic)

**C[C@@H]1C[C@@H](/C(=N\O)[P@](C)CN)[C@H](F)[C@H]1CN, C10H21FN3OP**

Vibrational wavenumbers, cm⁻¹: 34, 36, 49, 76, 101, 111, 148, 151, 162, 174, 188, 194, 204, 213, 239, 246, 280, 300, 314, 318, 338, 364, 378, 413, 440, 462, 485, 492, 544, 619, 669, 685, 713, 788, 802, 827, 873, 886, 908, 916, 920, 928, 954, 976, 992, 1014, 1037, 1083, 1098, 1105, 1114, 1120, 1123, 1128, 1152, 1181, 1191, 1222, 1258, 1281, 1294, 1306, 1322, 1328, 1339, 1343, 1356, 1372, 1387, 1395, 1413, 1415, 1418, 1441, 1459, 1470, 1474, 1496, 1501, 1511, 1520, 1657, 1657, 1660, 2988, 2992, 3026, 3032, 3034, 3038, 3044, 3056, 3059, 3094, 3095, 3097, 3122, 3122, 3138, 3142, 3496, 3499, 3582, 3585, 3836
Zero-point energy: 8.656 eV
Entropy at 298.15 K (vibrations below 60 cm^-1 counted as 60): 584.8 J/(mol K)
Rotational constants (GHz): 0.916, 0.251, 0.227

**C[C@@H]1C[C@H](C(=O)NC(N)=O)CC[C@@]1(F)C(F)F, C10H15F3N2O2**

Vibrational wavenumbers, cm⁻¹: 11, 42, 59, 78, 90, 110, 148, 170, 182, 205, 220, 241, 273, 278, 310, 335, 355, 379, 414, 431, 437, 484, 496, 564, 579, 585, 607, 671, 680, 744, 752, 780, 803, 826, 893, 905, 947, 958, 986, 1014, 1021, 1037, 1087, 1110, 1114, 1118, 1141, 1147, 1167, 1185, 1198, 1213, 1248, 1282, 1308, 1316, 1332, 1369, 1380, 1386, 1388, 1390, 1403, 1417, 1420, 1437, 1488, 1492, 1502, 1507, 1513, 1516, 1606, 1754, 1806, 3016, 3040, 3045, 3049, 3050, 3052, 3098, 3104, 3117, 3120, 3126, 3130, 3536, 3635, 3731
Zero-point energy: 7.048 eV
Entropy at 298.15 K (vibrations below 60 cm^-1 counted as 60): 546.8 J/(mol K)
Rotational constants (GHz): 1.129, 0.196, 0.188